Calculated positions (Å), relaxed molecules. Atoms in no particular order

28
C10H15NOS
C -1.412 -2.846 -1.586
H 2.106 -0.981 0.287
H 2.978 0.784 1.756
C 0.195 1.584 -0.783
C 2.195 1.014 1.044
H 2.025 4.242 1.506
S -2.346 -0.743 -0.167
C -1.825 -0.273 1.494
H -0.416 -2.092 0.147
C 1.699 0.020 0.212
O -2.202 -3.748 -0.845
H -0.981 0.411 1.458
C 0.687 0.283 -0.710
N 2.139 3.304 1.851
H -0.414 -0.412 -2.406
H -1.572 -1.157 2.075
H 0.278 3.589 -0.024
H -0.595 1.814 -1.485
C 0.682 2.587 0.045
H -2.871 -3.218 -0.398
C 0.094 -0.826 -1.532
H 0.890 -1.482 -1.898
H -1.961 -2.454 -2.450
H 3.074 3.156 2.191
H -0.562 -3.415 -1.963
C -0.899 -1.684 -0.744
C 1.690 2.314 0.972
H -2.675 0.225 1.956

Bonds of each atom but hydrogen, with their lengths:
C1: O11 1.410, H23 1.096, H25 1.090, C26 1.524
C4: C13 1.393, H18 1.082, C19 1.389
C5: H3 1.083, C10 1.388, C27 1.396
S7: C8 1.803, C26 1.820
C8: S7 1.803, H12 1.087, H16 1.088, H28 1.088
C10: H2 1.083, C5 1.388, C13 1.394
O11: C1 1.410, H20 0.963
C13: C4 1.393, C10 1.394, C21 1.502
N14: H6 1.006, H24 1.006, C27 1.398
C19: C4 1.389, H17 1.083, C27 1.396
C21: C13 1.502, H15 1.092, H22 1.094, C26 1.531
C26: C1 1.524, S7 1.820, H9 1.093, C21 1.531
C27: C5 1.396, N14 1.398, C19 1.396

Aromatic bonds: C4:C13, C4:C19, C5:C10, C5:C27, C10:C13, C19:C27

SMILES: CS[C@@H](CO)Cc1ccc(N)cc1

Atoms in the order of the SMILES: C8, S7, C26, C1, O11, C21, C13, C10, C5, C27, N14, C19, C4


17
C5H9NO2
H -0.184 0.378 -1.993
H -2.485 -0.781 -0.378
O -1.013 0.652 -0.121
H -2.999 0.811 0.227
C 1.325 0.340 -0.455
H -0.234 -1.061 -0.959
C 1.189 -1.490 1.193
H -0.057 0.852 1.539
C -0.064 0.021 -0.965
H 2.053 -0.176 -1.083
H -2.568 0.610 -1.486
C -2.338 0.297 -0.464
O 0.832 0.755 1.906
C 1.539 -0.061 1.007
N 0.893 -2.603 1.297
H 2.594 0.045 1.258
H 1.515 1.411 -0.522

Bonds of each atom but hydrogen, with their lengths:
O3: C9 1.418, C12 1.414
C5: C9 1.514, H10 1.091, C14 1.531, H17 1.090
C7: C14 1.483, N15 1.156
C9: H1 1.095, O3 1.418, C5 1.514, H6 1.095
C12: H2 1.091, O3 1.414, H4 1.086, H11 1.093
O13: H8 0.967, C14 1.405
C14: C5 1.531, C7 1.483, O13 1.405, H16 1.090
N15: C7 1.156

Triple bond: C7#N15

SMILES: COCC[C@@H](O)C#N

Atoms in the order of the SMILES: C12, O3, C9, C5, C14, O13, C7, N15


14
C5H6BrClS
H -0.005 1.552 -2.142
C -1.441 -0.132 -0.422
C -0.951 1.275 -0.278
C 1.844 -1.584 1.361
H 0.057 2.977 -0.958
H -2.519 -0.171 -0.271
H -1.192 1.710 0.684
C -0.259 1.968 -1.178
H 1.194 -0.460 -0.276
Cl -1.153 -0.806 -2.051
S -0.803 -1.206 0.888
C 0.904 -1.035 0.594
H 2.900 -1.490 1.164
Br 1.424 -2.598 2.884

Bonds of each atom but hydrogen, with their lengths:
C2: C3 1.497, H6 1.089, Cl10 1.786, S11 1.810
C3: C2 1.497, H7 1.083, C8 1.330
C4: C12 1.332, H13 1.078, Br14 1.877
C8: H1 1.080, C3 1.330, H5 1.080
Cl10: C2 1.786
S11: C2 1.810, C12 1.741
C12: C4 1.332, H9 1.082, S11 1.741
Br14: C4 1.877

Double bonds: C3=C8, C4=C12

SMILES: C=C[C@@H](Cl)S/C=C\Br

Atoms in the order of the SMILES: C8, C3, C2, Cl10, S11, C12, C4, Br14


20
C7H11ClO
C -0.061 1.758 -0.877
C 0.924 -0.412 1.532
H 1.964 -0.291 1.828
H -0.678 0.644 1.806
H -0.278 2.498 -0.103
C 1.242 0.987 -0.584
H -1.383 -2.137 0.722
H 1.413 -1.194 -0.385
C -1.408 -1.744 -0.292
O 0.217 0.647 2.158
H -2.439 -1.611 -0.603
H 1.778 0.816 -1.518
Cl -0.719 -3.045 -1.326
H 1.902 1.531 0.089
H -2.120 0.827 -1.220
C -1.102 0.674 -0.886
C 0.814 -0.370 0.010
H -0.022 2.292 -1.827
C -0.626 -0.489 -0.432
H 0.582 -1.381 1.910

Bonds of each atom but hydrogen, with their lengths:
C1: H5 1.093, C6 1.542, C16 1.503, H18 1.090
C2: H3 1.088, O10 1.419, C17 1.527, H20 1.095
C6: C1 1.542, H12 1.090, H14 1.088, C17 1.542
C9: H7 1.088, H11 1.085, Cl13 1.799, C19 1.485
O10: C2 1.419, H4 0.962
Cl13: C9 1.799
C16: C1 1.503, H15 1.082, C19 1.336
C17: C2 1.527, C6 1.542, H8 1.093, C19 1.511
C19: C9 1.485, C16 1.336, C17 1.511

Double bond: C16=C19

SMILES: OC[C@@H]1CCC=C1CCl

Atoms in the order of the SMILES: O10, C2, C17, C6, C1, C16, C19, C9, Cl13


26
C11H10ClNO3
C -0.280 -0.977 -2.977
H 3.246 0.196 -1.926
O -2.835 -0.488 3.360
C -1.119 -0.769 -0.676
N -0.897 -0.532 0.559
C 1.247 -0.225 -1.264
H 0.024 3.042 2.164
H -1.322 2.031 1.590
C 0.241 0.958 2.558
O -2.082 -0.678 1.304
C 0.728 -0.888 -3.928
C -0.031 -0.653 -1.644
Cl 3.252 -0.353 -4.704
H 0.158 -1.145 2.839
C -0.452 -0.285 3.105
O 1.427 0.946 2.324
H -1.180 2.375 3.305
H -0.502 -0.197 4.190
H 0.543 -1.139 -4.961
C 1.989 -0.467 -3.531
C 2.257 -0.132 -2.206
H -2.110 -1.056 -1.016
C -0.605 2.189 2.397
H 1.444 0.032 -0.231
H -1.267 -1.304 -3.274
C -1.875 -0.479 2.647

Bonds of each atom but hydrogen, with their lengths:
C1: C11 1.389, C12 1.394, H25 1.081
O3: C26 1.196
C4: N5 1.277, C12 1.461, H22 1.086
N5: C4 1.277, O10 1.407
C6: C12 1.400, C21 1.384, H24 1.083
C9: C15 1.525, O16 1.209, C23 1.502
O10: N5 1.407, C26 1.373
C11: C1 1.389, H19 1.079, C20 1.387
C12: C1 1.394, C4 1.461, C6 1.400
Cl13: C20 1.727
C15: C9 1.525, H14 1.087, H18 1.090, C26 1.507
O16: C9 1.209
C20: C11 1.387, Cl13 1.727, C21 1.393
C21: H2 1.079, C6 1.384, C20 1.393
C23: H7 1.085, H8 1.091, C9 1.502, H17 1.091
C26: O3 1.196, O10 1.373, C15 1.507

Double bonds: O3=C26, C4=N5, C9=O16
Aromatic bonds: C1:C11, C1:C12, C6:C12, C6:C21, C11:C20, C20:C21

SMILES: CC(=O)CC(=O)O/N=C/c1ccc(Cl)cc1

Atoms in the order of the SMILES: C23, C9, O16, C15, C26, O3, O10, N5, C4, C12, C6, C21, C20, Cl13, C11, C1


23
C9H13F
H 2.564 -0.853 0.894
C -0.284 -1.207 0.577
H 3.370 0.729 0.784
C 2.433 0.224 1.015
H 0.282 -1.510 1.462
H -2.225 -1.139 1.610
C 1.433 1.650 -0.790
H 0.132 -1.740 -0.283
C -2.401 -2.397 -0.048
H -0.809 0.018 -1.643
H 0.149 2.002 -2.510
C 1.320 0.740 0.179
C -1.719 -1.585 0.759
H -0.514 0.807 1.255
H -1.930 -2.857 -0.907
H -0.246 2.943 -1.084
C -0.793 0.826 -0.908
H 2.357 2.141 -1.064
H -3.440 -2.627 0.131
C 0.105 1.964 -1.422
C -0.114 0.299 0.370
F 2.153 0.439 2.366
H -1.824 1.133 -0.743

Bonds of each atom but hydrogen, with their lengths:
C2: H5 1.093, H8 1.094, C13 1.495, C21 1.530
C4: H1 1.092, H3 1.089, C12 1.485, F22 1.396
C7: C12 1.334, H18 1.082, C20 1.504
C9: C13 1.333, H15 1.082, H19 1.079
C12: C4 1.485, C7 1.334, C21 1.512
C13: C2 1.495, H6 1.086, C9 1.333
C17: H10 1.092, C20 1.538, C21 1.540, H23 1.088
C20: C7 1.504, H11 1.090, H16 1.094, C17 1.538
C21: C2 1.530, C12 1.512, H14 1.096, C17 1.540
F22: C4 1.396

Double bonds: C7=C12, C9=C13

SMILES: C=CC[C@@H]1CCC=C1CF

Atoms in the order of the SMILES: C9, C13, C2, C21, C17, C20, C7, C12, C4, F22